## Electron affinities of radicals, computed (isolated molecules, 298.15 K, from a machine-learned potential, ±0.5 kcal/mol)

| radical | anion | electron affinity (kcal/mol) |
| --- | --- | --- |
| [O]CCCC=Cc1cccs1 | [O-]CCCC=Cc1cccs1 | 50.6 |